**Acidities of C#CCC(Cc1ccc(C)cc1)C(=O)O, computed (gas phase, 298.15 K, machine-learned potential, ±0.6 kcal/mol)**

ion formed,atom,deprotonation enthalpy (kcal/mol)
C#CCC(Cc1ccc(C)cc1)C(=O)[O-],O,337.1
C#CC[C-](Cc1ccc(C)cc1)C(=O)O,C,360.1
[C-]#CCC(Cc1ccc(C)cc1)C(=O)O,C,363.2